A relaxed molecule: computed positions (Å); atoms in the order of the SMILES, hydrogens last

Positions:
C1 -0.361 -1.886 -0.242
C2 0.225 -0.482 -0.419
C3 0.257 -0.134 -1.911
C4 1.638 -0.437 0.152
C5 -0.699 0.489 0.256
C6 -0.369 1.319 1.238
N7 -1.366 2.215 1.810
O8 -0.969 2.940 2.716
O9 -2.507 2.202 1.375
H10 0.251 -2.614 -0.777
H11 -1.376 -1.938 -0.637
H12 -0.388 -2.168 0.811
H13 0.662 0.866 -2.070
H14 0.885 -0.848 -2.444
H15 -0.743 -0.171 -2.343
H16 2.266 -1.160 -0.368
H17 1.645 -0.689 1.212
H18 2.086 0.548 0.026
H19 -1.727 0.515 -0.090
H20 0.591 1.435 1.709

Bonds of each atom but hydrogen, with their lengths:
C1: C2 1.532, H10 1.091, H11 1.090, H12 1.090
C2: C1 1.532, C3 1.532, C4 1.525, C5 1.501
C3: C2 1.532, H13 1.091, H14 1.090, H15 1.090
C4: C2 1.525, H16 1.090, H17 1.090, H18 1.089
C5: C2 1.501, C6 1.327, H19 1.085
C6: C5 1.327, N7 1.457, H20 1.076
N7: C6 1.457, O8 1.226, O9 1.221
O8: N7 1.226
O9: N7 1.221

Double bonds: C5=C6, N7=O8

C5=C6 E: C2 and N7 on opposite sides

SMILES: CC(C)(C)/C=C/[N+](=O)[O-]